Computed positions (Å), relaxed positions (Å), forces (eV/Å, ±0.009) and work on the way back, half of force times distance (eV), distorted molecules. Atoms in the order of the SMILES, hydrogens last

# C=CCNC(=O)COO

atom x y z x0 y0 z0 Fx Fy Fz work
C1 -0.188 -2.205 2.377 -0.188 -2.205 2.377 -0.023 0.054 -0.048 0.000
C2 -0.618 -1.586 1.279 -0.618 -1.586 1.279 0.012 -0.032 0.058 0.000
C3 -0.931 -0.124 1.222 -0.931 -0.124 1.222 -0.004 -0.002 -0.018 0.000
N4 -0.116 0.553 0.231 -0.116 0.553 0.231 -0.020 -0.006 -0.010 0.000
C5 -0.643 1.085 -0.890 -0.643 1.085 -0.890 -0.015 -0.025 -0.020 0.000
O6 -1.833 1.142 -1.146 -1.833 1.142 -1.146 0.016 0.010 0.001 0.000
C7 0.361 1.690 -1.859 0.361 1.690 -1.859 -0.038 -0.318 -0.102 0.000
O8 1.715 1.414 -1.562 1.715 1.414 -1.562 0.659 -0.452 -0.354 0.000
O9 1.996 0.016 -1.957 1.916 0.005 -1.874 -6.813 -0.620 6.772 0.557
H10 0.023 -3.264 2.382 0.023 -3.264 2.382 0.004 -0.025 0.001 0.000
H11 -0.043 -1.663 3.302 -0.043 -1.663 3.302 0.000 0.000 0.003 0.000
H12 -0.753 -2.139 0.356 -0.753 -2.139 0.356 0.001 -0.002 -0.008 0.000
H13 -1.965 0.042 0.922 -1.965 0.042 0.922 0.009 0.001 0.003 0.000
H14 -0.780 0.330 2.201 -0.780 0.330 2.201 0.004 0.004 0.010 0.000
H15 0.886 0.486 0.285 0.886 0.486 0.285 0.035 0.000 -0.013 0.000
H16 0.282 2.775 -1.796 0.282 2.775 -1.796 0.043 0.015 0.008 0.000
H17 0.105 1.370 -2.867 0.105 1.370 -2.867 -0.008 0.030 0.018 0.000
H18 2.585 0.086 -2.563 2.585 0.086 -2.563 6.135 1.369 -6.299 0.000

Sum of the work: 0.557 eV. Energy above the relaxed shape: 0.490 eV

# COCCC(=O)/C=C/CCl

atom x y z x0 y0 z0 Fx Fy Fz work
C1 -4.126 0.664 0.808 -4.149 0.663 0.855 -0.737 -1.937 4.414 0.113
O2 -2.751 0.606 1.177 -2.786 0.643 1.206 -1.807 1.232 0.884 0.067
C3 -1.985 0.299 0.097 -1.983 0.233 0.121 1.224 -2.514 -0.446 0.079
C4 -0.562 0.233 0.613 -0.548 0.238 0.587 -0.217 2.333 -0.698 0.013
C5 0.369 -0.192 -0.425 0.418 -0.183 -0.490 1.302 -0.290 -3.760 0.153
O6 0.050 -0.451 -1.606 0.047 -0.483 -1.607 -0.323 0.299 2.019 -0.005
C7 1.825 -0.193 -0.124 1.854 -0.208 -0.100 0.262 0.106 2.347 0.031
C8 2.729 -0.559 -1.039 2.783 -0.568 -0.986 3.573 1.194 5.302 0.232
C9 4.360 -0.629 -0.745 4.251 -0.654 -0.762 -4.528 -1.687 0.364 0.265
Cl10 4.763 -0.226 0.907 4.770 -0.215 0.881 0.203 0.227 -0.012 0.002
H11 -4.719 0.979 1.784 -4.707 0.989 1.728 1.211 -0.534 -2.066 0.062
H12 -4.503 -0.361 0.541 -4.495 -0.332 0.557 0.347 0.923 -0.099 0.014
H13 -4.262 1.364 0.074 -4.334 1.357 0.029 -0.562 1.618 -1.991 0.059
H14 -2.061 0.920 -0.801 -2.111 0.910 -0.730 -0.208 0.291 0.302 0.014
H15 -2.259 -0.747 -0.192 -2.272 -0.768 -0.215 0.212 0.599 -0.416 -0.003
H16 -0.221 1.268 0.943 -0.266 1.234 0.939 -0.378 -1.167 -0.214 0.029
H17 -0.447 -0.411 1.439 -0.424 -0.428 1.446 -0.136 -0.723 1.200 0.009
H18 2.070 0.080 0.972 2.120 0.068 0.911 0.037 -0.545 -1.997 0.065
H19 2.457 -0.747 -1.971 2.453 -0.835 -1.986 -1.155 -1.000 -4.050 0.077
H20 4.742 0.010 -1.462 4.778 0.007 -1.447 1.385 1.283 -1.026 0.015
H21 4.613 -1.675 -0.920 4.600 -1.670 -0.941 0.293 0.288 -0.053 -0.001

Sum of the work: 1.291 eV. Energy above the relaxed shape: 1.328 eV